Geometry and vibrations, calculated (gas phase, Å, at the energy minimum)

CN[C@H]1c2sc(OC(F)(F)F)cc2[C@@H]1S(=O)(=O)c1cc[nH]c1, C12H11F3N2O3S2

Harmonic vibrations (cm^-1): 13, 18, 29, 51, 58, 68, 79, 103, 107, 119, 162, 165, 227, 237, 245, 266, 292, 296, 321, 347, 368, 395, 433, 464, 486, 535, 546, 550, 561, 584, 611, 625, 640, 643, 657, 692, 707, 729, 756, 771, 810, 825, 851, 855, 879, 903, 903, 913, 953, 995, 1034, 1058, 1096, 1111, 1142, 1143, 1156, 1159, 1165, 1180, 1206, 1216, 1223, 1244, 1251, 1258, 1281, 1286, 1312, 1360, 1366, 1416, 1434, 1465, 1466, 1491, 1504, 1508, 1523, 1525, 1573, 1581, 3002, 3075, 3079, 3089, 3137, 3244, 3262, 3279, 3282, 3524, 3676
Zero-point energy: 605 kJ/mol
Entropy at 298.15 K (vibrations below 60 cm^-1 counted as 60): 622.8 J/(mol K)
Rotational constants (GHz): 0.394, 0.177, 0.153

33
CN[C@H]1c2sc(OC(F)(F)F)cc2[C@@H]1S(=O)(=O)c1cc[nH]c1 C12H11F3N2O3S2
C -2.216 -3.065 1.743
N -2.134 -1.617 1.904
C -1.207 -1.020 0.995
C -0.889 0.449 1.187
S -1.334 2.090 1.023
C 0.347 2.518 1.210
O 0.691 3.855 1.265
C 1.031 4.420 0.081
F 1.363 5.670 0.320
F 2.064 3.804 -0.494
F 0.028 4.400 -0.795
C 1.208 1.471 1.388
C 0.445 0.277 1.366
C 0.371 -1.221 1.227
S 1.306 -1.892 -0.134
O 0.903 -3.260 -0.292
O 2.678 -1.549 0.111
C 0.754 -1.000 -1.511
C -0.278 -1.379 -2.415
C -0.401 -0.355 -3.316
N 0.513 0.616 -2.981
C 1.223 0.239 -1.888
H -2.887 -3.470 2.495
H -2.631 -3.288 0.761
H -1.247 -3.571 1.818
H -1.890 -1.374 2.855
H -1.490 -1.280 -0.026
H 2.271 1.586 1.521
H 0.637 -1.838 2.088
H -0.826 -2.304 -2.402
H -1.047 -0.239 -4.166
H 0.643 1.480 -3.474
H 1.999 0.851 -1.464

OCCc1nnc2ncccc2c1CO[C@]12CCC[C@@H]1OC2, C16H19N3O3

Harmonic vibrations (cm^-1): 18, 28, 46, 53, 85, 116, 123, 145, 167, 192, 195, 225, 243, 272, 286, 314, 337, 365, 411, 435, 444, 471, 478, 506, 530, 561, 580, 591, 601, 606, 638, 685, 720, 734, 751, 770, 805, 809, 838, 854, 879, 896, 906, 909, 926, 940, 950, 963, 978, 990, 1011, 1025, 1033, 1044, 1058, 1077, 1083, 1101, 1110, 1120, 1128, 1142, 1176, 1190, 1194, 1212, 1217, 1234, 1252, 1259, 1273, 1277, 1281, 1290, 1303, 1307, 1330, 1335, 1367, 1371, 1405, 1408, 1421, 1427, 1433, 1441, 1461, 1468, 1485, 1499, 1503, 1508, 1514, 1523, 1527, 1579, 1616, 1653, 2986, 2995, 3025, 3027, 3050, 3067, 3072, 3076, 3083, 3098, 3100, 3120, 3128, 3138, 3160, 3165, 3203, 3222, 3753
Zero-point energy: 888 kJ/mol
Entropy at 298.15 K (vibrations below 60 cm^-1 counted as 60): 579.0 J/(mol K)
Rotational constants (GHz): 0.371, 0.219, 0.154

41
OCCc1nnc2ncccc2c1CO[C@]12CCC[C@@H]1OC2 C16H19N3O3
O 2.265 4.471 0.962
C 2.893 3.317 1.475
C 2.276 2.030 0.947
C 0.857 1.793 1.409
N 0.296 2.828 2.094
N -0.908 2.764 2.578
C -1.636 1.631 2.398
N -2.872 1.666 2.969
C -3.621 0.604 2.824
C -3.229 -0.560 2.110
C -1.996 -0.605 1.529
C -1.143 0.524 1.673
C 0.167 0.624 1.159
C 0.778 -0.515 0.394
O -0.087 -0.839 -0.674
C 0.360 -1.964 -1.432
C 1.324 -1.469 -2.491
C 0.290 -0.757 -3.458
C -1.175 -1.195 -3.064
C -0.791 -2.420 -2.275
O -1.362 -3.145 -1.147
C 0.003 -3.239 -0.631
H 1.389 4.477 1.366
H 2.874 3.314 2.568
H 3.933 3.362 1.156
H 2.298 2.058 -0.146
H 2.904 1.192 1.259
H -4.601 0.642 3.283
H -3.915 -1.390 2.026
H -1.685 -1.457 0.943
H 1.767 -0.244 0.022
H 0.901 -1.376 1.064
H 1.827 -2.294 -2.994
H 2.079 -0.776 -2.127
H 0.384 0.323 -3.379
H 0.502 -1.030 -4.490
H -1.787 -1.394 -3.939
H -1.650 -0.441 -2.445
H -0.426 -3.176 -2.981
H 0.494 -4.144 -0.991
H 0.024 -3.188 0.455

C=C(CC)CO/C=C/C, C8H14O

Harmonic vibrations (cm^-1): 44, 64, 102, 127, 163, 210, 218, 247, 290, 329, 336, 433, 474, 565, 657, 722, 795, 800, 825, 924, 938, 960, 971, 1014, 1027, 1047, 1066, 1102, 1109, 1137, 1231, 1262, 1288, 1317, 1334, 1363, 1365, 1405, 1412, 1425, 1462, 1489, 1490, 1506, 1509, 1510, 1522, 1706, 1713, 3000, 3032, 3039, 3046, 3056, 3087, 3092, 3114, 3118, 3121, 3143, 3188, 3191, 3232
Zero-point energy: 535 kJ/mol
Entropy at 298.15 K (vibrations below 60 cm^-1 counted as 60): 427.8 J/(mol K)
Rotational constants (GHz): 3.154, 0.733, 0.655

23
C=C(CC)CO/C=C/C C8H14O
C 2.720 -0.349 -1.291
C 1.490 0.140 -1.123
C 0.890 1.171 -2.035
C 0.461 2.440 -1.300
C 0.656 -0.307 0.039
O -0.632 -0.659 -0.444
C -1.531 -1.044 0.497
C -1.348 -1.147 1.816
C -2.448 -1.592 2.730
H 3.354 -0.005 -2.096
H 3.121 -1.104 -0.628
H 0.018 0.735 -2.526
H 1.614 1.415 -2.812
H -0.328 2.230 -0.579
H 1.301 2.885 -0.768
H 0.077 3.177 -2.003
H 1.116 -1.163 0.539
H 0.550 0.501 0.771
H -2.482 -1.279 0.038
H -0.391 -0.915 2.260
H -2.682 -0.828 3.472
H -2.169 -2.496 3.273
H -3.358 -1.806 2.170

C=Cc1cccc(OP(=O)(O)O)c1, C8H9O4P

Harmonic vibrations (cm^-1): 21, 44, 53, 84, 144, 194, 204, 218, 244, 299, 337, 400, 414, 433, 448, 471, 518, 531, 557, 596, 674, 716, 730, 809, 858, 911, 915, 923, 934, 959, 990, 997, 1016, 1019, 1054, 1062, 1075, 1104, 1178, 1186, 1267, 1301, 1330, 1337, 1351, 1460, 1479, 1524, 1633, 1651, 1682, 3152, 3160, 3182, 3201, 3215, 3218, 3247, 3857, 3861
Zero-point energy: 427 kJ/mol
Entropy at 298.15 K (vibrations below 60 cm^-1 counted as 60): 474.2 J/(mol K)
Rotational constants (GHz): 1.255, 0.467, 0.370

22
C=Cc1cccc(OP(=O)(O)O)c1 C8H9O4P
C -2.602 -0.392 2.117
C -1.344 -0.730 2.412
C -0.157 -0.469 1.588
C 1.080 -0.964 2.004
C 2.228 -0.747 1.248
C 2.159 -0.036 0.059
C 0.925 0.457 -0.345
O 0.907 1.210 -1.518
P -0.144 0.935 -2.661
O -1.556 1.107 -2.347
O 0.411 1.890 -3.783
O 0.263 -0.511 -3.143
C -0.226 0.263 0.396
H -2.865 0.127 1.205
H -3.407 -0.635 2.794
H -1.151 -1.257 3.339
H 1.141 -1.524 2.927
H 3.177 -1.138 1.584
H 3.029 0.145 -0.553
H -0.203 2.609 -3.950
H -0.509 -1.016 -3.412
H -1.157 0.677 0.040

CC(=O)c1ccc(C2CCC2)cc1, C12H14O

Harmonic vibrations (cm^-1): 35, 59, 75, 99, 174, 177, 185, 253, 303, 338, 407, 413, 499, 516, 545, 599, 612, 645, 710, 744, 779, 792, 844, 861, 897, 926, 938, 952, 968, 974, 1004, 1022, 1035, 1042, 1048, 1098, 1114, 1144, 1200, 1205, 1233, 1251, 1255, 1261, 1273, 1285, 1298, 1321, 1336, 1388, 1398, 1449, 1479, 1485, 1488, 1493, 1518, 1549, 1616, 1657, 1743, 3047, 3055, 3062, 3066, 3070, 3118, 3118, 3124, 3137, 3166, 3174, 3175, 3201, 3208
Zero-point energy: 602 kJ/mol
Entropy at 298.15 K (vibrations below 60 cm^-1 counted as 60): 454.2 J/(mol K)
Rotational constants (GHz): 2.660, 0.353, 0.328

27
CC(=O)c1ccc(C2CCC2)cc1 C12H14O
C 1.016 2.003 4.091
C 0.928 2.417 2.643
O 1.162 3.561 2.308
C 0.547 1.389 1.631
C 0.472 1.765 0.287
C 0.122 0.840 -0.682
C -0.164 -0.488 -0.341
C -0.542 -1.489 -1.385
C 0.362 -1.694 -2.628
C -0.916 -1.941 -3.458
C -1.704 -1.186 -2.366
C -0.088 -0.855 1.001
C 0.264 0.070 1.979
H 1.749 1.206 4.217
H 0.055 1.625 4.439
H 1.307 2.864 4.683
H 0.692 2.790 0.027
H 0.070 1.150 -1.717
H -0.720 -2.456 -0.911
H 1.113 -2.479 -2.578
H 0.840 -0.758 -2.912
H -1.177 -2.997 -3.472
H -0.948 -1.551 -4.472
H -2.696 -1.542 -2.096
H -1.753 -0.120 -2.584
H -0.306 -1.877 1.284
H 0.313 -0.246 3.011

CN[C@H]1CCC[C@H](NC(=O)c2snc3cc([N+](=O)[O-])ccc23)O1, C14H16N4O4S

Harmonic vibrations (cm^-1): 13, 24, 39, 46, 48, 80, 90, 121, 140, 148, 184, 191, 211, 216, 232, 251, 280, 306, 351, 366, 393, 405, 420, 430, 453, 466, 495, 523, 536, 539, 549, 569, 573, 673, 680, 705, 749, 750, 751, 779, 798, 829, 836, 847, 875, 884, 902, 910, 921, 951, 978, 986, 1000, 1018, 1036, 1054, 1084, 1088, 1094, 1112, 1136, 1165, 1172, 1180, 1214, 1223, 1241, 1274, 1277, 1292, 1296, 1335, 1352, 1368, 1379, 1382, 1388, 1393, 1412, 1423, 1433, 1462, 1464, 1480, 1490, 1499, 1506, 1514, 1528, 1535, 1550, 1565, 1608, 1673, 1741, 2991, 3010, 3026, 3037, 3055, 3090, 3094, 3105, 3108, 3123, 3129, 3226, 3242, 3245, 3528, 3626
Zero-point energy: 799 kJ/mol
Entropy at 298.15 K (vibrations below 60 cm^-1 counted as 60): 622.2 J/(mol K)
Rotational constants (GHz): 0.501, 0.109, 0.098

39
CN[C@H]1CCC[C@H](NC(=O)c2snc3cc([N+](=O)[O-])ccc23)O1 C14H16N4O4S
C -3.392 -1.399 -0.317
N -3.586 -1.073 1.092
C -2.405 -0.632 1.750
C -2.679 -0.218 3.182
C -1.384 0.191 3.875
C -0.347 -0.921 3.750
C -0.178 -1.351 2.300
N 0.518 -0.319 1.554
C 1.126 -0.598 0.367
O 1.196 -1.714 -0.110
C 1.735 0.571 -0.322
S 2.239 2.004 0.429
N 2.767 2.774 -0.896
C 2.585 1.967 -1.953
C 2.939 2.331 -3.279
C 2.696 1.409 -4.251
N 3.049 1.757 -5.638
O 2.808 0.928 -6.503
O 3.560 2.848 -5.838
C 2.122 0.129 -4.013
C 1.780 -0.237 -2.744
C 2.006 0.687 -1.684
O -1.421 -1.684 1.722
H -2.644 -2.176 -0.485
H -3.077 -0.498 -0.843
H -4.341 -1.716 -0.741
H -3.964 -1.870 1.589
H -2.010 0.219 1.181
H -3.125 -1.069 3.703
H -3.404 0.594 3.183
H -1.011 1.118 3.426
H -1.564 0.419 4.925
H -0.689 -1.794 4.306
H 0.618 -0.621 4.159
H 0.419 -2.254 2.214
H 0.353 0.644 1.790
H 3.377 3.289 -3.503
H 1.972 -0.532 -4.851
H 1.357 -1.205 -2.526